# Calculated isomers (gas phase, 298.15 K)

## C7H10Cl2 (±0.008 eV)

| isomer | enthalpy above the lowest of these (eV) |
| --- | --- |
| C=C[C@H](Cl)C[C@@H](Cl)C=C | 0.000 |
| C=C[C@H](Cl)C[C@H](Cl)C=C | 0.011 |

## C14H14O (±0.011 eV)

| isomer | enthalpy above the lowest of these (eV) |
| --- | --- |
| C#CC/C=C/O[C@H](C=C)c1ccccc1 | 0.000 |
| C#CC/C=C\O[C@H](C=C)c1ccccc1 | 0.015 |

## C9H12SSi (±0.02 eV)

| isomer | enthalpy above the lowest of these (eV) |
| --- | --- |
| Cc1ccc(C(=S)C[SiH3])cc1 | 0.000 |
| [SiH3]CC(=S)Cc1ccccc1 | 0.148 |
| C#Cc1ccc([Si](C)(C)C)s1 | 0.157 |
| [SiH3][C@H]1CCC=C1c1cccs1 | 0.302 |
| CS/C=C/c1cccc([SiH3])c1 | 0.363 |